**Proton affinities (computed, gas phase, 298.15 K, ±0.6 kcal/mol)**

CC(=O)Nc1c(O)c(N)cc2c(Br)noc12

| ion formed | atom | proton affinity (kcal/mol) |
| --- | --- | --- |
| CC(=O)Nc1c(O)c([NH3+])cc2c(Br)noc12 | N | 214.9 |
| CC(=O)Nc1c(O)c(N)cc2c(Br)[nH+]oc12 | N | 212.4 |
| CC(=[OH+])Nc1c(O)c(N)cc2c(Br)noc12 | O | 212.2 |

CS(=O)(=O)c1cccc(C(=O)NCC#N)c1

| ion formed | atom | proton affinity (kcal/mol) |
| --- | --- | --- |
| CS(=O)(=O)c1cccc(C(=[OH+])NCC#N)c1 | O | 201.7 |
| CS(=O)(=[OH+])c1cccc(C(=O)NCC#N)c1 | O | 201.5 |

CC(C)c1cccc(C2CC2)n1

| ion formed | atom | proton affinity (kcal/mol) |
| --- | --- | --- |
| CC(C)c1cccc(C2CC2)[nH+]1 | N | 233.0 |